Molecules relaxed and distorted: calculated positions (Å); atoms in the order of the SMILES, hydrogens last

**Nc1ccc([C@@H]2N[C@H]2CC(=O)O)cc1**

4.679 eV higher:
atom x y z
N1 -4.671 1.001 0.262
C2 -3.211 0.855 0.172
C3 -2.470 0.672 1.263
C4 -0.978 0.355 1.144
C5 -0.431 0.241 -0.150
C6 0.888 0.106 -0.368
N7 1.410 -1.161 -1.204
C8 1.583 -1.123 0.266
C9 3.110 -1.033 0.751
C10 4.085 -0.374 0.083
O11 4.962 0.290 0.591
O12 3.947 -0.467 -1.383
C13 -1.321 0.686 -1.295
C14 -2.577 0.899 -1.114
H15 -4.786 1.468 1.039
H16 -4.977 1.608 -0.416
H17 -2.871 0.730 2.268
H18 -0.612 0.166 1.966
H19 1.703 0.934 -0.587
H20 0.616 -1.725 -1.291
H21 1.049 -1.797 0.989
H22 3.050 -0.707 1.880
H23 3.418 -2.198 0.777
H24 3.028 -0.802 -1.665
H25 -0.634 0.607 -2.322
H26 -3.101 1.047 -2.001

Relaxed:
atom x y z
N1 -4.573 1.079 0.266
C2 -3.201 0.876 0.132
C3 -2.404 0.629 1.250
C4 -1.051 0.358 1.103
C5 -0.455 0.328 -0.156
C6 0.995 0.044 -0.323
N7 1.396 -1.148 -1.110
C8 1.614 -1.116 0.349
C9 3.046 -1.143 0.823
C10 4.062 -0.346 0.017
O11 4.968 0.242 0.544
O12 3.928 -0.384 -1.312
C13 -1.254 0.585 -1.270
C14 -2.609 0.849 -1.134
H15 -4.857 1.442 1.161
H16 -4.999 1.587 -0.491
H17 -2.849 0.643 2.236
H18 -0.449 0.172 1.983
H19 1.634 0.896 -0.530
H20 0.579 -1.701 -1.338
H21 0.938 -1.727 0.935
H22 3.108 -0.786 1.849
H23 3.396 -2.179 0.819
H24 3.069 -0.809 -1.537
H25 -0.811 0.573 -2.258
H26 -3.215 1.035 -2.012

**CCCC(=O)COP(=O)(O)O**

Relaxed:
atom x y z
C1 1.303 -1.252 -1.574
C2 1.884 -1.561 -0.201
C3 0.809 -1.634 0.889
C4 0.139 -0.297 1.054
O5 0.750 0.682 1.434
C6 -1.323 -0.227 0.677
O7 -1.889 1.052 0.856
P8 -1.382 2.232 -0.093
O9 -0.859 1.724 -1.357
O10 -2.626 3.187 -0.197
O11 -0.453 3.103 0.811
H12 2.087 -1.243 -2.329
H13 0.571 -2.007 -1.865
H14 0.811 -0.278 -1.599
H15 2.604 -0.794 0.083
H16 2.415 -2.512 -0.222
H17 1.260 -1.894 1.847
H18 0.069 -2.398 0.640
H19 -1.411 -0.558 -0.362
H20 -1.881 -0.919 1.308
H21 -3.065 3.081 -1.046
H22 0.186 2.512 1.244

9.814 eV higher:
atom x y z
C1 1.464 -1.140 -1.564
C2 1.938 -1.466 -0.047
C3 0.866 -1.658 0.905
C4 0.038 -0.269 1.048
O5 0.741 0.623 1.370
C6 -1.198 -0.298 0.680
O7 -1.655 1.001 0.837
P8 -1.509 2.369 -0.225
O9 -0.734 1.751 -1.436
O10 -2.640 3.203 -0.162
O11 -0.445 3.033 0.944
H12 1.963 -1.218 -2.242
H13 0.477 -1.928 -1.693
H14 0.728 -0.172 -1.550
H15 2.468 -0.756 0.020
H16 2.352 -2.568 -0.123
H17 1.373 -1.849 1.938
H18 0.271 -2.410 0.570
H19 -1.266 -0.546 -0.447
H20 -1.723 -0.714 1.355
H21 -2.943 3.125 -1.190
H22 0.107 2.498 1.359

**CO[C@@H]1COC(=O)[C@H]1C(N)=O**

0.991 eV higher:
atom x y z
C1 2.071 1.414 -0.645
O2 1.135 1.551 0.414
C3 -0.107 0.957 0.143
C4 -1.076 1.445 1.216
O5 -1.919 0.334 1.564
C6 -1.405 -0.821 1.120
O7 -1.908 -1.884 1.361
C8 -0.148 -0.561 0.305
C9 -0.083 -1.346 -1.004
N10 -0.421 -2.649 -0.901
O11 0.305 -0.820 -2.030
H12 1.672 1.829 -1.572
H13 2.326 0.368 -0.822
H14 2.957 1.964 -0.342
H15 -0.442 1.222 -0.863
H16 -1.721 2.253 0.887
H17 -0.349 1.842 2.362
H18 0.697 -0.879 0.923
H19 -0.950 -2.950 -0.097
H20 -0.466 -3.178 -1.753

Relaxed:
atom x y z
C1 2.071 1.414 -0.645
O2 1.135 1.551 0.414
C3 -0.107 0.957 0.143
C4 -1.076 1.445 1.216
O5 -1.919 0.334 1.564
C6 -1.405 -0.821 1.120
O7 -1.908 -1.884 1.361
C8 -0.148 -0.561 0.305
C9 -0.083 -1.346 -1.004
N10 -0.421 -2.649 -0.901
O11 0.305 -0.820 -2.030
H12 1.672 1.829 -1.572
H13 2.326 0.368 -0.822
H14 2.957 1.964 -0.342
H15 -0.442 1.222 -0.863
H16 -1.721 2.253 0.887
H17 -0.516 1.750 2.098
H18 0.697 -0.879 0.923
H19 -0.950 -2.950 -0.097
H20 -0.466 -3.178 -1.753